Computed conformers of C#CC[C@H]1CC[C@H]1C(F)F (gas phase, atoms numbered as in the SMILES, hydrogens last, ±0.1 kcal/mol):

conformer	shape	relative energy (kcal/mol)
1	C2-C3-C4-C5 -44°; C6-C7-C8-F9 -71°	0.00
2	C2-C3-C4-C5 68°; C6-C7-C8-F9 169°	0.18
3	C2-C3-C4-C5 -175°; C6-C7-C8-F9 44°	0.29
4	C2-C3-C4-C5 -41°; C6-C7-C8-F9 -71°	0.31
5	C2-C3-C4-C5 178°; C6-C7-C8-F9 -71°	1.01